Conformers, calculated (gas phase, atoms numbered as in the SMILES, hydrogens last, ±0.4 kJ/mol)

NC(=O)/C=C/C=C/C=C\CCO:

conformer: shape | ΔE (kJ/mol)
1: H13-N1-C2-O3 -7°; N1-C2-C4-C5 180°; C4-C5-C6-C7 179°; C6-C7-C8-C9 178°; C8-C9-C10-C11 98° | 0.00
2: H13-N1-C2-O3 157°; N1-C2-C4-C5 -20°; C4-C5-C6-C7 178°; C6-C7-C8-C9 179°; C8-C9-C10-C11 96° | 4.84
3: H13-N1-C2-O3 158°; N1-C2-C4-C5 -18°; C4-C5-C6-C7 -180°; C6-C7-C8-C9 -179°; C8-C9-C10-C11 -95° | 5.44
4: H13-N1-C2-O3 0°; N1-C2-C4-C5 -179°; C4-C5-C6-C7 -179°; C6-C7-C8-C9 -179°; C8-C9-C10-C11 -108° | 6.27
5: H13-N1-C2-O3 178°; N1-C2-C4-C5 180°; C4-C5-C6-C7 -180°; C6-C7-C8-C9 -179°; C8-C9-C10-C11 127° | 6.87

NC(=O)/C=C/C=C\C=C/CCO:

1: H13-N1-C2-O3 173°; N1-C2-C4-C5 168°; C4-C5-C6-C7 -171°; C6-C7-C8-C9 48°; C8-C9-C10-C11 -121°; hydrogen bond O12-H···O3 1.95 Å | 0.00
2: H13-N1-C2-O3 3°; N1-C2-C4-C5 -179°; C4-C5-C6-C7 -179°; C6-C7-C8-C9 -178°; C8-C9-C10-C11 86° | 5.18
3: H13-N1-C2-O3 176°; N1-C2-C4-C5 -180°; C4-C5-C6-C7 180°; C6-C7-C8-C9 -179°; C8-C9-C10-C11 120° | 5.83
4: H13-N1-C2-O3 10°; N1-C2-C4-C5 -22°; C4-C5-C6-C7 178°; C6-C7-C8-C9 -178°; C8-C9-C10-C11 -98° | 6.38
5: H13-N1-C2-O3 7°; N1-C2-C4-C5 179°; C4-C5-C6-C7 179°; C6-C7-C8-C9 178°; C8-C9-C10-C11 96° | 6.56

NC(=O)/C=C/C=C\C=C\CCO:

1: H13-N1-C2-O3 -5°; N1-C2-C4-C5 -180°; C4-C5-C6-C7 -179°; C6-C7-C8-C9 180°; C8-C9-C10-C11 -116° | 0.00
2: H13-N1-C2-O3 175°; N1-C2-C4-C5 180°; C4-C5-C6-C7 -179°; C6-C7-C8-C9 179°; C8-C9-C10-C11 -117° | 1.03
3: H13-N1-C2-O3 1°; N1-C2-C4-C5 -180°; C4-C5-C6-C7 -179°; C6-C7-C8-C9 180°; C8-C9-C10-C11 0° | 1.40
4: H13-N1-C2-O3 172°; N1-C2-C4-C5 -179°; C4-C5-C6-C7 -179°; C6-C7-C8-C9 179°; C8-C9-C10-C11 0° | 3.65

NC(=O)/C=C/C=C/C=C/Cc1ccccc1:

1: H17-N1-C2-O3 3°; N1-C2-C4-C5 -180°; C4-C5-C6-C7 180°; C6-C7-C8-C9 179°; C8-C9-C10-C11 -121° | 0.00
2: H17-N1-C2-O3 172°; N1-C2-C4-C5 -180°; C4-C5-C6-C7 180°; C6-C7-C8-C9 180°; C8-C9-C10-C11 121° | 0.32
3: H17-N1-C2-O3 11°; N1-C2-C4-C5 -18°; C4-C5-C6-C7 179°; C6-C7-C8-C9 -180°; C8-C9-C10-C11 0° | 4.96
4: H17-N1-C2-O3 157°; N1-C2-C4-C5 -19°; C4-C5-C6-C7 178°; C6-C7-C8-C9 179°; C8-C9-C10-C11 -121° | 6.31

NC(=O)/C=C/C=C/C=C\Cc1ccccc1:

1: H17-N1-C2-O3 -176°; N1-C2-C4-C5 -179°; C4-C5-C6-C7 -179°; C6-C7-C8-C9 -180°; C8-C9-C10-C11 -115° | 0.00
2: H17-N1-C2-O3 -6°; N1-C2-C4-C5 -179°; C4-C5-C6-C7 -179°; C6-C7-C8-C9 -178°; C8-C9-C10-C11 113° | 0.02
3: H17-N1-C2-O3 0°; N1-C2-C4-C5 -179°; C4-C5-C6-C7 -179°; C6-C7-C8-C9 -179°; C8-C9-C10-C11 -120° | 0.18
4: H17-N1-C2-O3 -157°; N1-C2-C4-C5 20°; C4-C5-C6-C7 -178°; C6-C7-C8-C9 -179°; C8-C9-C10-C11 -115° | 6.18

NC(=O)/C=C/C=C/C=C/Cl:

1: H11-N1-C2-O3 -2°; N1-C2-C4-C5 -180°; C4-C5-C6-C7 180°; C6-C7-C8-C9 -180° | 0.00
2: H11-N1-C2-O3 10°; N1-C2-C4-C5 -21°; C4-C5-C6-C7 179°; C6-C7-C8-C9 179° | 6.77
3: H11-N1-C2-O3 -1°; N1-C2-C4-C5 -180°; C4-C5-C6-C7 180°; C6-C7-C8-C9 31° | 13.33
4: H11-N1-C2-O3 -170°; N1-C2-C4-C5 -179°; C4-C5-C6-C7 26°; C6-C7-C8-C9 -179° | 13.77
5: H11-N1-C2-O3 10°; N1-C2-C4-C5 -22°; C4-C5-C6-C7 24°; C6-C7-C8-C9 -179° | 19.76